Geometry and vibrations of OB(O)[C@@]1(C#Cc2ccnnn2)CC[C@@H](Cl)NC1, C10H12BClN4O2, calculated (gas phase, Å, at the energy minimum)

Frequencies (harmonic, cm-1): 16, 23, 41, 44, 53, 106, 121, 132, 161, 226, 249, 258, 285, 305, 338, 350, 384, 428, 439, 511, 521, 538, 565, 572, 573, 591, 650, 662, 666, 686, 689, 746, 796, 802, 865, 869, 912, 951, 961, 977, 998, 1008, 1026, 1034, 1049, 1062, 1083, 1091, 1098, 1151, 1166, 1183, 1226, 1251, 1286, 1295, 1310, 1334, 1348, 1361, 1370, 1395, 1411, 1414, 1443, 1483, 1499, 1503, 1522, 1563, 1607, 2288, 3022, 3054, 3078, 3101, 3116, 3120, 3136, 3199, 3222, 3586, 3806, 3848
Zero-point energy: 143.2 kcal/mol
Entropy at 298.15 K (vibrations below 60 cm^-1 counted as 60): 554.3 J/(mol K)
Rotational constants (GHz): 0.774, 0.162, 0.141

30
OB(O)[C@@]1(C#Cc2ccnnn2)CC[C@@H](Cl)NC1 C10H12BClN4O2
O 1.0370 -2.9874 -1.4962
B 0.1747 -2.2777 -0.7194
O -0.8662 -2.9162 -0.1324
C 0.4880 -0.7209 -0.5304
C -0.5638 -0.1231 0.2825
C -1.4741 0.2780 0.9719
C -2.5423 0.7491 1.7909
C -2.6684 2.0787 2.1652
C -3.7521 2.3646 2.9678
N -4.6227 1.4282 3.3565
N -4.4484 0.1774 2.9607
N -3.4359 -0.1765 2.1946
C 1.8615 -0.5538 0.1999
C 2.9862 -0.4153 -0.8193
C 2.7967 0.8629 -1.6293
Cl 3.6169 0.6222 -3.2756
N 1.4214 1.1744 -1.7444
C 0.5796 0.0008 -1.9017
H 0.7967 -3.9159 -1.5422
H -1.4272 -2.3343 0.3896
H -1.9604 2.8283 1.8473
H -3.9558 3.3630 3.3281
H 2.0507 -1.4043 0.8553
H 1.8187 0.3359 0.8274
H 3.9597 -0.3939 -0.3338
H 2.9763 -1.2732 -1.4893
H 3.3408 1.7088 -1.2221
H 1.2431 1.8957 -2.4257
H 0.9798 -0.6888 -2.6511
H -0.4104 0.3136 -2.2247